Computed electron affinities of radicals (gas phase, 298.15 K, ±0.4 kcal/mol)

{"radical": "O=C1[CH]CCN1O", "anion": "O=C1[CH-]CCN1O", "electron_affinity_kcal_per_mol": 44.0}
{"radical": "[O]N1CCCC1=O", "anion": "O=C1CCCN1[O-]", "electron_affinity_kcal_per_mol": 36.5}
{"radical": "[NH]C(=O)CC(O)CCl", "anion": "[NH-]C(=O)CC(O)CCl", "electron_affinity_kcal_per_mol": 80.6}
{"radical": "NC(=O)[CH]C(O)CCl", "anion": "NC(=O)[CH-]C(O)CCl", "electron_affinity_kcal_per_mol": 50.8}
{"radical": "NC(=O)CC([O])CCl", "anion": "NC(=O)CC([O-])CCl", "electron_affinity_kcal_per_mol": 75.4}
{"radical": "[C]#CCCC=NO", "anion": "[C-]#CCCC=NO", "electron_affinity_kcal_per_mol": 71.1}
{"radical": "C#CCCC=N[O]", "anion": "C#CCCC=N[O-]", "electron_affinity_kcal_per_mol": 39.5}
{"radical": "[O]C(=C=O)CCCO", "anion": "O=C=C([O-])CCCO", "electron_affinity_kcal_per_mol": 30.1}